Distorted molecules: calculated positions (Å) and forces (eV/Å, ±0.009); atoms in the order of the SMILES, hydrogens last

**NC/C=N\CCl**

Energy above the relaxed shape: 7.530 eV

N1: at (-1.131, -1.195, 1.377); force (6.746, -1.153, -1.463)
C2: at (-0.057, -0.108, 0.714); force (-19.730, 6.703, 8.445)
C3: at (0.511, -0.741, -0.080); force (15.793, -12.826, -18.178)
N4: at (1.235, -0.296, -1.242); force (-4.501, -1.215, 5.504)
C5: at (0.765, 1.054, -1.455); force (11.647, -1.293, -2.188)
Cl6: at (1.302, 2.340, -0.330); force (0.359, -0.046, 0.112)
H7: at (-1.588, -0.767, 2.036); force (-2.509, 3.323, 5.255)
H8: at (-1.855, -1.407, 0.823); force (-2.632, -1.034, -3.695)
H9: at (0.144, 0.382, 1.493); force (2.586, 4.036, 5.563)
H10: at (-1.116, 0.680, 0.170); force (3.186, -1.339, 0.942)
H11: at (0.738, -1.885, 0.059); force (-0.654, 2.230, 0.010)
H12: at (-0.119, 1.253, -1.597); force (-9.500, 1.132, -1.127)
H13: at (1.330, 1.143, -2.429); force (-0.792, 1.482, 0.821)

**Clc1ccc([C@@H]2N[C@H]2C2CC2)cc1**

Energy above the relaxed shape: 11.914 eV

Cl1: at (3.799, -3.960, 0.200); force (5.646, -6.790, -0.973)
C2: at (2.813, -2.817, 0.392); force (-3.677, 4.505, 0.024)
C3: at (3.224, -1.568, 0.264); force (3.894, 8.112, -1.950)
C4: at (2.393, -0.284, 0.335); force (-3.392, -3.105, 2.575)
C5: at (0.998, -0.559, 0.786); force (4.449, -2.687, -1.176)
C6: at (0.004, 0.577, 0.887); force (1.457, -7.766, 0.251)
N7: at (-1.269, 0.324, 1.400); force (3.471, -8.608, -4.807)
C8: at (-0.998, 0.631, -0.044); force (-5.407, -6.836, -0.616)
C9: at (-1.733, 1.687, -0.358); force (-2.976, 9.146, -5.896)
C10: at (-3.192, 2.033, -1.172); force (10.168, -15.299, -2.984)
C11: at (-1.708, 2.081, -1.870); force (-3.806, 3.610, 2.149)
C12: at (0.670, -2.149, 0.948); force (2.064, 9.129, -1.315)
C13: at (1.479, -3.090, 0.588); force (4.852, 12.393, -2.372)
H14: at (4.456, -1.232, -0.115); force (-3.767, -1.663, 1.404)
H15: at (2.668, 0.806, 0.393); force (0.542, -1.549, -0.633)
H16: at (0.333, 1.404, 1.151); force (3.809, 7.452, 2.149)
H17: at (-1.657, 0.840, 1.997); force (-3.714, 6.199, 5.168)
H18: at (-1.455, -0.245, -0.642); force (1.993, 0.574, 0.732)
H19: at (-1.465, 2.551, 0.155); force (0.273, 1.494, 1.322)
H20: at (-3.516, 0.985, -1.205); force (-1.436, 1.177, -0.295)
H21: at (-3.535, 2.795, -0.905); force (-5.728, 11.010, 4.034)
H22: at (-1.765, 3.232, -2.187); force (1.473, -3.000, 0.199)
H23: at (-1.577, 1.211, -2.445); force (0.444, -0.224, -1.511)
H24: at (-0.287, -2.030, 1.010); force (-5.901, -1.335, 1.201)
H25: at (1.230, -3.869, 0.813); force (-4.731, -15.944, 3.317)